## Conformers (calculated, isolated molecules, atoms numbered as in the SMILES, hydrogens last, machine-learned potential, ±0.4 kJ/mol)

### CO[C@@H]1C[C@H]2C[C@@H](S(N)(=O)=O)CC[C@@]21NC(=O)Nc1cc[nH]c1F

conformer,shape,ΔE (kJ/mol)
1,C1-O2-C3-C4 -84°; C6-C7-S8-N9 -174°; C7-S8-N9-H35 121°; C13-C14-N15-C16 -65°; C14-N15-C16-O17 -16°; C4 on C5 equatorial; S8 on C7 equatorial; N15 on C14 axial; C3 on C14 equatorial,0.00
2,C1-O2-C3-C4 -178°; C6-C7-S8-N9 63°; C7-S8-N9-H35 -126°; C13-C14-N15-C16 -69°; C14-N15-C16-O17 -14°; C4 on C5 equatorial; S8 on C7 equatorial; N15 on C14 axial; C3 on C14 equatorial,8.00
3,C1-O2-C3-C4 -177°; C6-C7-S8-N9 -174°; C7-S8-N9-H35 -117°; C13-C14-N15-C16 -68°; C14-N15-C16-O17 -13°; C4 on C5 equatorial; S8 on C7 equatorial; N15 on C14 axial; C3 on C14 equatorial,19.45
4,C1-O2-C3-C4 -177°; C6-C7-S8-N9 -59°; C7-S8-N9-H35 -117°; C13-C14-N15-C16 -68°; C14-N15-C16-O17 -13°; C4 on C5 equatorial; S8 on C7 equatorial; N15 on C14 axial; C3 on C14 equatorial,21.23
5,C1-O2-C3-C4 -177°; C6-C7-S8-N9 -58°; C7-S8-N9-H35 68°; C13-C14-N15-C16 -68°; C14-N15-C16-O17 -14°; C4 on C5 equatorial; S8 on C7 equatorial; N15 on C14 axial; C3 on C14 equatorial,26.08

### CO[C@@H]1C[C@@H]2CC[C@@H](Cl)C[C@H]2C1

conformer,shape,ΔE (kJ/mol)
1,C1-O2-C3-C4 -165°; C4 on C5 equatorial; Cl9 on C8 equatorial; C12 on C11 equatorial,0.00
2,C1-O2-C3-C4 -70°; C4 on C5 equatorial; Cl9 on C8 equatorial; C12 on C11 equatorial,0.13
3,C1-O2-C3-C4 68°; C4 on C5 equatorial; Cl9 on C8 equatorial; C12 on C11 equatorial,11.15
4,C1-O2-C3-C4 -70°,25.73

### CO[C@@H]1C[C@@H]2CC[C@H](Cl)C[C@H]2C1

conformer,shape,ΔE (kJ/mol)
1,C1-O2-C3-C4 -166°; C4 on C5 equatorial; Cl9 on C8 axial; C12 on C11 equatorial,0.00
2,C1-O2-C3-C4 68°; C4 on C5 equatorial; Cl9 on C8 axial; C12 on C11 equatorial,9.59
3,C1-O2-C3-C4 -165°,24.41

### CO[C@@H]1C[C@H]2CC[C@@H](Cl)C[C@H]2C1

conformer,shape,ΔE (kJ/mol)
1,C1-O2-C3-C4 -78°; C4 on C5 axial; Cl9 on C8 equatorial; C12 on C11 equatorial,0.00
2,C1-O2-C3-C4 -77°; C4 on C5 axial; Cl9 on C8 equatorial; C12 on C11 equatorial,0.04
3,C1-O2-C3-C4 53°; C4 on C5 axial; Cl9 on C8 equatorial; C12 on C11 equatorial,11.28
4,C1-O2-C3-C4 -170°,12.05
5,C1-O2-C3-C4 -173°,17.74